# Bonds broken and formed (computed, gas phase, 298.15 K, bond dissociation enthalpies in kJ/mol, machine-learned potential, ±2 kJ/mol)

CSC1OC1CC(=O)O + hydrogen peroxide, OO → CSC1OC1CO + O=C(O)O: ΔH -270.6 kJ/mol
  broken: C-C in CSC1OC1CC(=O)O 373.8, O-O in hydrogen peroxide, OO 209.5
  formed: C-O in CSC1OC1CO 388.7, C-O in O=C(O)O 465.2

CCC(=O)NC[N+](=O)[O-] + methane, C → CC(=O)NC[N+](=O)[O-] + ethane, CC: ΔH 12.1 kJ/mol
  broken: C-C in CCC(=O)NC[N+](=O)[O-] 378.9, C-H in methane, C 438.0
  formed: C-C in CC(=O)NC[N+](=O)[O-] 382.0, C-H in ethane, CC 422.8